Reaction enthalpies from bond strengths (computed, gas phase, 298.15 K, bond dissociation enthalpies in kJ/mol, ±3 kJ/mol):

NCc1noc(C=Nc2cncc3ccccc23)n1 + ClCl -> NCc1noc(C=Nc2cnc(Cl)c3ccccc23)n1 + Cl; broken C-H in NCc1noc(C=Nc2cncc3ccccc23)n1 446.4, Cl-Cl in ClCl 242.0; formed C-Cl in NCc1noc(C=Nc2cnc(Cl)c3ccccc23)n1 385.9, H-Cl in Cl 431.1; ΔH 688.4 - 817.0 = -128.6 kJ/mol